**Bond dissociation enthalpy by substituent, calculated (isolated molecules, 298.15 K, from a machine-learned potential, ±2 kJ/mol)**

substituent	molecule	product	bond dissociation enthalpy (kJ/mol)
dimethylamino	CN(C)Cc1cccc([N+](=O)[O-])c1	[CH2]N(C)C + O=[N+]([O-])c1c[c]ccc1	402.9
hydroxy	O=[N+]([O-])c1cccc(CO)c1	O=[N+]([O-])c1c[c]ccc1 + [CH2]O	417.6
allyl	C=CCCc1cccc([N+](=O)[O-])c1	[CH2]CC=C + O=[N+]([O-])c1c[c]ccc1	436.4
cyanomethyl	N#CCCc1cccc([N+](=O)[O-])c1	[CH2]CC#N + O=[N+]([O-])c1c[c]ccc1	437.2
aminomethyl	NCCc1cccc([N+](=O)[O-])c1	[CH2]CN + O=[N+]([O-])c1c[c]ccc1	439.3